## Reaction thermochemistry (calculated, gas phase, 298.15 K, from a machine-learned potential, ±3 kJ/mol)

reaction,type,reaction enthalpy (kJ/mol),Gibbs energy of reaction (kJ/mol)
CC(=O)CC(C#N)[N+](=O)[O-] + C -> C#N + CC(=O)CC(C)[N+](=O)[O-],exchange of groups with methane,-5.0,-6.1
CC(=O)CC(C#N)[N+](=O)[O-] + 3 [H][H] -> CC(=O)CC(N)C#N + 2 O,reduction of the nitro group with hydrogen,-464.0,-449.3
CC(=O)CC(C#N)[N+](=O)[O-] + C#N -> CC(O)(C#N)CC(C#N)[N+](=O)[O-],addition of hydrogen cyanide to the carbonyl group,-32.0,17.0
CC(=O)CC(C#N)[N+](=O)[O-] + C -> CCC(C)=O + N#CC[N+](=O)[O-],exchange of groups with methane,28.4,15.6